**Computed bond strengths (gas phase, 298.15 K, ±0.5 kcal/mol)**

**NC(C(=O)NCO)C1CC1**

| bond | radicals formed | bond dissociation enthalpy (kcal/mol) |
| --- | --- | --- |
| N-H | NC(C(=O)[N]CO)C1CC1 + hydrogen atom, [H] | 111.9 |
| C-H | NC(C(=O)NCO)C1[CH]C1 + hydrogen atom, [H] | 109.1 |
| O-H | NC(C(=O)NC[O])C1CC1 + hydrogen atom, [H] | 107.4 |
| C-H | NC([C]1CC1)C(=O)NCO + hydrogen atom, [H] | 107.3 |
| N-H | [NH]C(C(=O)NCO)C1CC1 + hydrogen atom, [H] | 101.2 |
| C-N | [NH]C(=O)C(N)C1CC1 + [CH2]O | 100.5 |
| C-N | NC([C]=O)C1CC1 + [NH]CO | 100.0 |
| C-H | NC(C(=O)N[CH]O)C1CC1 + hydrogen atom, [H] | 93.0 |
| C-O | [CH2]NC(=O)C(N)C1CC1 + hydroxyl radical, [OH] | 92.3 |
| C-C | N[CH]C(=O)NCO + [CH]1CC1 | 85.8 |
| C-C | N[CH]C1CC1 + O=[C]NCO | 83.6 |
| C-H | N[C](C(=O)NCO)C1CC1 + hydrogen atom, [H] | 83.3 |
| C-N | amino radical, [NH2] + O=C([CH]C1CC1)NCO | 79.5 |

**C[Si](C)(C)c1ccccc1NN**

| bond | radicals formed | bond dissociation enthalpy (kcal/mol) |
| --- | --- | --- |
| C-H | C[Si](C)(C)c1c[c]ccc1NN + hydrogen atom, [H] | 113.3 |
| C-H | C[Si](C)(C)c1cc[c]cc1NN + hydrogen atom, [H] | 112.2 |
| C-H | C[Si](C)(C)c1ccc[c]c1NN + hydrogen atom, [H] | 111.6 |
| C-H | C[Si](C)(C)c1[c]cccc1NN + hydrogen atom, [H] | 110.2 |
| C-Si | C[Si](C)C + NNc1[c]cccc1 | 102.8 |
| C-H | [CH2][Si](C)(C)c1ccccc1NN + hydrogen atom, [H] | 100.6 |
| C-Si | methyl radical, [CH3] + C[Si](C)c1ccccc1NN | 91.1 |
| C-N | C[Si](C)(C)c1[c]cccc1 + [NH]N | 81.9 |
| N-H | C[Si](C)(C)c1ccccc1N[NH] + hydrogen atom, [H] | 80.1 |
| N-H | C[Si](C)(C)c1ccccc1[N]N + hydrogen atom, [H] | 73.9 |
| N-N | C[Si](C)(C)c1ccccc1[NH] + amino radical, [NH2] | 51.8 |